Computed enthalpies of isomers (isolated molecules, 298.15 K)

C14H20O2S (±0.3 kcal/mol)

isomer: relative enthalpy (kcal/mol)
OCC[C@@H]1CSC[C@@H]([C@@H](O)c2ccccc2)C1: 0.0
OCC[C@@H]1CSC[C@H]([C@@H](O)c2ccccc2)C1: 1.2
OCC[C@@H]1CSC[C@@H]([C@H](O)c2ccccc2)C1: 1.7
OCC[C@@H]1CSC[C@H]([C@H](O)c2ccccc2)C1: 3.2

C11H12FN5O2S2 (±0.9 kcal/mol)

N#CN1CCC[C@@]2(F)CS[C@@H](OC(=O)c3nnns3)C[C@@H]12: 0.0
COC(=O)CNc1cc(F)c(NN)c(Sc2nncs2)c1: 8.9

C4H11N3O4S (±0.2 kcal/mol)

N[C@@H]1CN[C@@H]([C@@H](O)S(N)(=O)=O)O1: 0.0
N[C@@H]1CN[C@H]([C@@H](O)S(N)(=O)=O)O1: 0.5
N[C@@H]1CN[C@H]([C@H](O)S(N)(=O)=O)O1: 1.2
N[C@@H]1CN[C@@H]([C@H](O)S(N)(=O)=O)O1: 1.6

C8H10ClNO (±0.2 kcal/mol)

CC(=O)N/C=C/C=C/C=C\Cl: 0.0
CC(=O)N/C=C/C=C/C=C/Cl: 0.7
CC(=O)N/C=C/C=C\C=C/Cl: 1.6
CC(=O)N/C=C/C=C\C=C\Cl: 1.9